Computed vibrations (isolated molecules, harmonic)

**c1ncc2c(n1)COCOCC2, C8H10N2O2**

Vibrational wavenumbers, cm⁻¹: 66, 115, 160, 247, 273, 314, 325, 394, 416, 457, 492, 555, 594, 631, 691, 741, 762, 833, 872, 943, 965, 980, 1007, 1011, 1037, 1078, 1114, 1150, 1171, 1196, 1202, 1208, 1258, 1284, 1292, 1317, 1321, 1348, 1384, 1397, 1410, 1434, 1446, 1473, 1486, 1492, 1504, 1519, 1603, 1624, 3015, 3025, 3028, 3051, 3088, 3103, 3104, 3130, 3151, 3190
Zero-point energy: 113.6 kcal/mol
Entropy at 298.15 K (vibrations below 60 cm^-1 counted as 60): 395.7 J/(mol K)
Rotational constants (GHz): 1.865, 0.805, 0.635

**c1ncc2c(n1)N[C@H]1NCCCC[C@@H]21, C10H14N4**

Vibrational wavenumbers, cm⁻¹: 51, 95, 149, 190, 254, 270, 300, 342, 352, 396, 414, 455, 505, 532, 567, 584, 620, 664, 715, 723, 793, 812, 824, 860, 878, 919, 934, 948, 988, 999, 1006, 1046, 1068, 1078, 1109, 1111, 1158, 1174, 1204, 1211, 1229, 1254, 1275, 1281, 1298, 1316, 1327, 1343, 1354, 1375, 1385, 1396, 1404, 1408, 1421, 1452, 1484, 1492, 1499, 1502, 1508, 1520, 1632, 1655, 3015, 3019, 3021, 3028, 3030, 3064, 3068, 3073, 3077, 3082, 3168, 3187, 3516, 3620
Zero-point energy: 151.6 kcal/mol
Entropy at 298.15 K (vibrations below 60 cm^-1 counted as 60): 425.6 J/(mol K)
Rotational constants (GHz): 1.616, 0.486, 0.406

**c1ncc2c(n1)NC[C@H]1CCNC[C@H]1C2, C11H16N4**

Vibrational wavenumbers, cm⁻¹: 68, 104, 120, 175, 236, 254, 289, 296, 313, 368, 391, 422, 442, 481, 537, 552, 562, 602, 616, 680, 685, 752, 778, 801, 810, 864, 885, 917, 931, 939, 956, 990, 996, 1009, 1034, 1066, 1088, 1117, 1142, 1150, 1163, 1170, 1196, 1219, 1236, 1249, 1263, 1276, 1292, 1311, 1325, 1340, 1353, 1359, 1366, 1383, 1392, 1406, 1409, 1417, 1440, 1455, 1480, 1485, 1488, 1496, 1499, 1511, 1536, 1614, 1633, 3001, 3008, 3019, 3020, 3025, 3026, 3038, 3058, 3062, 3079, 3091, 3096, 3151, 3185, 3505, 3608
Zero-point energy: 170.3 kcal/mol
Entropy at 298.15 K (vibrations below 60 cm^-1 counted as 60): 440.2 J/(mol K)
Rotational constants (GHz): 1.486, 0.387, 0.332

**c1ncc2c(n1)NC[C@H]2SC[C@@H]1CCCCOC1, C13H19N3OS**

Vibrational wavenumbers, cm⁻¹: 24, 29, 35, 54, 80, 126, 141, 183, 202, 233, 236, 269, 284, 335, 358, 380, 410, 432, 462, 494, 509, 548, 568, 570, 628, 655, 683, 749, 760, 779, 799, 812, 828, 883, 888, 896, 911, 936, 953, 969, 991, 998, 1007, 1024, 1033, 1060, 1066, 1088, 1112, 1122, 1154, 1183, 1188, 1196, 1221, 1223, 1236, 1251, 1265, 1275, 1284, 1286, 1307, 1311, 1329, 1334, 1355, 1361, 1376, 1384, 1400, 1401, 1410, 1412, 1430, 1453, 1471, 1489, 1492, 1501, 1512, 1516, 1521, 1544, 1630, 1654, 3003, 3012, 3015, 3028, 3032, 3044, 3050, 3055, 3056, 3068, 3070, 3084, 3094, 3097, 3113, 3118, 3173, 3188, 3623
Zero-point energy: 198.5 kcal/mol
Entropy at 298.15 K (vibrations below 60 cm^-1 counted as 60): 538.0 J/(mol K)
Rotational constants (GHz): 0.599, 0.253, 0.238

**c1ncc2c(n1)NCCC2, C7H9N3**

Vibrational wavenumbers, cm⁻¹: 80, 147, 260, 308, 370, 396, 434, 495, 499, 583, 612, 649, 762, 794, 864, 891, 899, 954, 971, 1009, 1026, 1105, 1127, 1143, 1206, 1212, 1231, 1258, 1293, 1317, 1343, 1370, 1382, 1398, 1440, 1459, 1488, 1493, 1522, 1569, 1620, 1647, 2999, 3029, 3052, 3085, 3097, 3109, 3154, 3184, 3643
Zero-point energy: 100.0 kcal/mol
Entropy at 298.15 K (vibrations below 60 cm^-1 counted as 60): 362.5 J/(mol K)
Rotational constants (GHz): 2.971, 1.203, 0.882

**c1ncc2c(n1)NCCCC2, C8H11N3**

Vibrational wavenumbers, cm⁻¹: 92, 116, 224, 245, 308, 340, 363, 430, 449, 536, 555, 605, 634, 733, 774, 812, 831, 844, 892, 923, 954, 982, 1006, 1007, 1080, 1114, 1148, 1156, 1188, 1195, 1238, 1262, 1291, 1319, 1329, 1349, 1386, 1386, 1404, 1408, 1442, 1463, 1480, 1488, 1493, 1504, 1536, 1620, 1634, 2989, 3016, 3030, 3034, 3077, 3079, 3086, 3097, 3156, 3187, 3565
Zero-point energy: 118.5 kcal/mol
Entropy at 298.15 K (vibrations below 60 cm^-1 counted as 60): 380.0 J/(mol K)
Rotational constants (GHz): 2.290, 0.934, 0.698